## Electron affinities of radicals, calculated (isolated molecules, 298.15 K, ±0.5 kcal/mol)

radical: anion, electron affinity (kcal/mol)
[CH2]C(=O)NCc1ccccc1: [CH2-]C(=O)NCc1ccccc1, 39.6
CC(=O)[N]Cc1ccccc1: CC(=O)[N-]Cc1ccccc1, 65.6
[CH2]C(=O)OC(C)c1ccccc1: [CH2-]C(=O)OC(C)c1ccccc1, 43.9
[CH2]C(=O)OC(c1ccccc1)N(C)C: [CH2-]C(=O)OC(c1ccccc1)N(C)C, 47.4